# Bond lengths and angles, calculated (gas phase, atoms numbered as in the SMILES, hydrogens last)

## CS(=O)(=O)Cc1cccc(F)c1

| bond | length (Å) |
| --- | --- |
| C1-S2 | 1.765 |
| S2=O3 | 1.434 |
| S2=O4 | 1.433 |
| S2-C5 | 1.789 |
| C5-C6 | 1.499 |
| C6:C7 | 1.395 |
| C7:C8 | 1.389 |
| C8:C9 | 1.391 |
| C9:C10 | 1.382 |
| C10-F11 | 1.342 |
| C10:C12 | 1.383 |
| C12:C6 | 1.394 |
| C1-H13 | 1.088 |
| C1-H14 | 1.086 |
| C1-H15 | 1.087 |
| C5-H16 | 1.088 |
| C5-H17 | 1.091 |
| C7-H18 | 1.080 |
| C8-H19 | 1.080 |
| C9-H20 | 1.079 |
| C12-H21 | 1.081 |

| angle | value (degrees) |
| --- | --- |
| C1-S2-O3 | 108.0 |
| C1-S2-O4 | 108.4 |
| C1-S2-C5 | 104.2 |
| O3-S2-O4 | 120.1 |
| O3-S2-C5 | 108.1 |
| O4-S2-C5 | 106.9 |
| S2-C5-C6 | 113.9 |
| C5-C6-C7 | 120.8 |
| C5-C6-C12 | 119.6 |
| C7-C6-C12 | 119.6 |
| C6-C7-C8 | 120.1 |
| C7-C8-C9 | 120.8 |
| C8-C9-C10 | 118.1 |
| C9-C10-F11 | 119.0 |

## CCC[C@@](O)(OC)c1cccs1

| bond | length (Å) |
| --- | --- |
| C1-C2 | 1.522 |
| C2-C3 | 1.520 |
| C3-C4 | 1.525 |
| C4-O5 | 1.409 |
| C4-O6 | 1.410 |
| O6-C7 | 1.421 |
| C4-C8 | 1.506 |
| C8:C9 | 1.365 |
| C9:C10 | 1.424 |
| C10:C11 | 1.365 |
| C11:S12 | 1.714 |
| S12:C8 | 1.719 |
| C1-H13 | 1.091 |
| C1-H14 | 1.090 |
| C1-H15 | 1.089 |
| C2-H16 | 1.091 |
| C2-H17 | 1.091 |
| C3-H18 | 1.092 |
| C3-H19 | 1.094 |
| O5-H20 | 0.961 |
| C7-H21 | 1.089 |
| C7-H22 | 1.091 |
| C7-H23 | 1.086 |
| C9-H24 | 1.078 |
| C10-H25 | 1.079 |
| C11-H26 | 1.077 |

| angle | value (degrees) |
| --- | --- |
| C1-C2-C3 | 111.6 |
| C2-C3-C4 | 114.3 |
| C3-C4-O5 | 111.4 |
| C3-C4-O6 | 104.8 |
| C3-C4-C8 | 112.2 |
| O5-C4-O6 | 111.0 |
| O5-C4-C8 | 105.9 |
| O6-C4-C8 | 111.7 |
| C4-O6-C7 | 114.8 |
| C4-C8-C9 | 128.7 |
| C4-C8-S12 | 119.9 |
| C9-C8-S12 | 111.3 |
| C8-C9-C10 | 112.6 |
| C9-C10-C11 | 112.4 |

## CS(=O)(=O)[C@@H](N)C(=O)OCCN

| bond | length (Å) |
| --- | --- |
| C1-S2 | 1.763 |
| S2=O3 | 1.436 |
| S2=O4 | 1.435 |
| S2-C5 | 1.832 |
| C5-N6 | 1.432 |
| C5-C7 | 1.513 |
| C7=O8 | 1.206 |
| C7-O9 | 1.328 |
| O9-C10 | 1.445 |
| C10-C11 | 1.517 |
| C11-N12 | 1.454 |
| C1-H13 | 1.088 |
| C1-H14 | 1.086 |
| C1-H15 | 1.085 |
| C5-H16 | 1.089 |
| N6-H17 | 1.013 |
| N6-H18 | 1.012 |
| C10-H19 | 1.087 |
| C10-H20 | 1.088 |
| C11-H21 | 1.089 |
| C11-H22 | 1.091 |
| N12-H23 | 1.012 |
| N12-H24 | 1.011 |

| angle | value (degrees) |
| --- | --- |
| C1-S2-O3 | 108.5 |
| C1-S2-O4 | 109.0 |
| C1-S2-C5 | 105.7 |
| O3-S2-O4 | 119.9 |
| O3-S2-C5 | 105.1 |
| O4-S2-C5 | 107.7 |
| S2-C5-N6 | 110.0 |
| S2-C5-C7 | 107.7 |
| N6-C5-C7 | 114.1 |
| C5-C7-O8 | 122.3 |
| C5-C7-O9 | 112.1 |
| O8-C7-O9 | 125.5 |
| C7-O9-C10 | 115.9 |
| O9-C10-C11 | 110.2 |

## C=C(c1nc(C(C)=O)cnc1S(C)(=O)=O)S(=O)(=O)C1(S)CCCC1

| bond | length (Å) |
| --- | --- |
| C1=C2 | 1.334 |
| C2-C3 | 1.481 |
| C3:N4 | 1.333 |
| N4:C5 | 1.330 |
| C5-C6 | 1.505 |
| C6-C7 | 1.498 |
| C6=O8 | 1.212 |
| C5:C9 | 1.392 |
| C9:N10 | 1.332 |
| N10:C11 | 1.326 |
| C11-S12 | 1.795 |
| S12-C13 | 1.760 |
| S12=O14 | 1.433 |
| S12=O15 | 1.434 |
| C2-S16 | 1.793 |
| S16=O17 | 1.433 |
| S16=O18 | 1.435 |
| S16-C19 | 1.801 |
| C19-S20 | 1.814 |
| C19-C21 | 1.535 |
| C21-C22 | 1.535 |
| C22-C23 | 1.547 |
| C23-C24 | 1.538 |
| C11:C3 | 1.406 |
| C24-C19 | 1.531 |
| C1-H25 | 1.081 |
| C1-H26 | 1.080 |
| C7-H27 | 1.085 |
| C7-H28 | 1.089 |
| C7-H29 | 1.090 |
| C9-H30 | 1.080 |
| C13-H31 | 1.083 |
| C13-H32 | 1.089 |
| C13-H33 | 1.085 |
| S20-H34 | 1.340 |
| C21-H35 | 1.087 |
| C21-H36 | 1.092 |
| C22-H37 | 1.088 |
| C22-H38 | 1.088 |
| C23-H39 | 1.088 |
| C23-H40 | 1.088 |
| C24-H41 | 1.091 |
| C24-H42 | 1.086 |

| angle | value (degrees) |
| --- | --- |
| C1-C2-C3 | 124.0 |
| C1-C2-S16 | 116.7 |
| C3-C2-S16 | 119.2 |
| C2-C3-N4 | 116.1 |
| C2-C3-C11 | 124.9 |
| N4-C3-C11 | 119.0 |
| C3-N4-C5 | 118.5 |
| N4-C5-C6 | 117.4 |
| N4-C5-C9 | 121.7 |
| C6-C5-C9 | 120.8 |
| C5-C6-C7 | 116.9 |
| C5-C6-O8 | 119.1 |
| C7-C6-O8 | 124.0 |
| C5-C9-N10 | 120.7 |